Vibrations of C#CCC[C@@H](O)[C@@H](O)N(C)C, C8H15NO2, calculated (gas phase, harmonic)

Frequencies (harmonic, cm-1): 48, 56, 93, 124, 160, 209, 236, 240, 244, 277, 295, 349, 362, 388, 401, 450, 478, 526, 575, 602, 637, 644, 650, 803, 856, 875, 973, 1032, 1048, 1063, 1074, 1095, 1119, 1123, 1134, 1189, 1198, 1226, 1250, 1278, 1313, 1337, 1355, 1368, 1394, 1414, 1419, 1443, 1471, 1478, 1482, 1494, 1497, 1508, 1514, 1529, 2167, 2976, 2997, 2999, 3051, 3062, 3062, 3088, 3093, 3097, 3113, 3128, 3131, 3460, 3687, 3788
Zero-point energy: 594 kJ/mol
Entropy at 298.15 K (vibrations below 60 cm^-1 counted as 60): 460.8 J/(mol K)
Rotational constants (GHz): 1.689, 0.707, 0.629